Tautomers (computed, isolated molecules, 298.15 K, ±0.3 to 0.9 kcal/mol)

| tautomer A | tautomer B | ΔH (A to B) (kcal/mol) | ΔG (A to B) (kcal/mol) | B at equilibrium (%) |
| --- | --- | --- | --- | --- |
| Cc1ncnnc1S(=O)(=O)c1ccncc1OCCC=O | C=C1N=CNN=C1S(=O)(=O)c1ccncc1OCCC=O | 12.1 | 12.5 | <1 |
| Cc1ncnnc1S(=O)(=O)c1ccncc1OCCC=O | Cc1ncnnc1S(=O)(=O)c1ccncc1OCC=CO | 9.1 | 9.1 | <1 |
| Cc1ncnnc1S(=O)(=O)c1ccncc1OCCC=O | C=C1NC=NN=C1S(=O)(=O)c1ccncc1OCC=CO | 23.2 | 23.7 | <1 |
| Cc1ncnnc1S(=O)(=O)c1ccncc1OCCC=O | C=C1N=CNN=C1S(=O)(=O)c1ccncc1OCC=CO | 16.8 | 17.8 | <1 |
| Cc1ncoc1C(C#N)=CC1(O)CCCc2sc(O)nc21 | Cc1ncoc1C(C#N)=CC1(O)CCCc2sc(=O)[nH]c21 | -6.0 | -6.4 | >99 |
| Cc1nnc(Br)n1C(N)=O | Cc1nnc(Br)n1C(=N)O | 16.1 | 16.7 | <1 |
| Cc1nnc(C(N)=O)nc1C(N)=O | C=c1nnc(=C(N)O)nc1C(=N)O | 40.7 | 41.5 | <1 |
| Cc1nnc(C(N)=O)nc1C(N)=O | C=C1NN=C(C(N)=O)N=C1C(=N)O | 26.5 | 26.7 | <1 |
| Cc1nnc(C(N)=O)nc1C(N)=O | C=C1N=NC(C(N)=O)=NC1C(=N)O | 48.0 | 48.5 | <1 |
| Cc1nnc(C(N)=O)nc1C(N)=O | C=C1NN=C(C(=N)O)N=C1C(=N)O | 39.7 | 40.5 | <1 |
| Cc1nnc(C)[nH]1 | Cc1n[nH]c(C)n1 | -5.6 | -6.4 | >99 |
| Cc1nnc(C)[nH]1 | C=C1NN=C(C)N1 | 22.2 | 22.1 | <1 |
| Cc1nnc(C)[nH]1 | C=C1N=C(C)NN1 | 28.5 | 28.5 | <1 |
| Cc1nnc(C=NOC#N)c(NN)n1 | CC1=NC(N=N)=C(C=NOC#N)NN1 | 30.6 | 30.8 | <1 |
| Cc1nnc(C=NOC#N)c(NN)n1 | CC1=NNC(C=NOC#N)=C(N=N)N1 | 16.7 | 17.9 | <1 |
| Cc1nnc(C=NOC#N)c(NN)n1 | Cc1nc(=NN)c(C=NOC#N)n[nH]1 | 4.9 | 5.0 | <1 |
| Cc1nnc(C=NOC#N)c(NN)n1 | C=c1nnc(=CNOC#N)c(=NN)[nH]1 | 31.8 | 32.9 | <1 |
| Cc1nnc(N(C)C)[nH]1 | Cc1n[nH]c(N(C)C)n1 | -7.2 | -7.3 | >99 |
| Cc1nnc(N(C)C)[nH]1 | C=C1NN=C(N(C)C)N1 | 21.5 | 22.0 | <1 |
| Cc1nnc(N(C)C)[nH]1 | C=C1N=C(N(C)C)NN1 | 22.7 | 22.9 | <1 |
| Cc1nnc(NC(=O)C2(N)CCC2)s1 | Cc1n[nH]c(=NC(=O)C2(N)CCC2)s1 | 6.6 | 7.0 | <1 |
| Cc1nnc(NC(=O)C2(N)CCC2)s1 | Cc1nnc(N=C(O)C2(N)CCC2)s1 | 7.3 | 7.4 | <1 |
| Cc1nnc(NS(=O)(=O)c2nncs2)s1 | Cc1n[nH]c(=NS(=O)(=O)c2nncs2)s1 | -5.1 | -4.8 | >99 |